Computed deprotonation enthalpies (gas phase, 298.15 K, ±2 kJ/mol):

NC1CC(=O)N(F)C1:

ion formed: atom | deprotonation enthalpy (kJ/mol)
- NC1[CH-]C(=O)N(F)C1: C | 1488.7
- [NH-]C1CC(=O)N(F)C1: N | 1570.9

C=CCN=CCC(=O)O:

- C=CCN=CCC(=O)[O-]: O | 1421.3
- C=CCN=C[CH-]C(=O)O: C | 1422.0

C#CC1(C)NCCC1N:

- [C-]#CC1(C)NCCC1N: C | 1552.2
- C#CC1(C)[N-]CCC1N: N | 1599.1
- C#CC1(C)NCCC1[NH-]: N | 1610.0

CSC1CC(=O)N(C)C1:

- CSC1[CH-]C(=O)N(C)C1: C | 1532.6

CNC1CCCC1C#N:

- CNC1CCC[C-]1C#N: C | 1548.2
- C[N-]C1CCCC1C#N: N | 1576.2

Nc1cocc1Br:

- [NH-]c1cocc1Br: N | 1537.6

ON=CCB(O)O:

- [O-]B(O)CC=NO: O | 1439.4
- [O-]N=CCB(O)O: O | 1460.2